Bond dissociation enthalpies (calculated, gas phase, 298.15 K, ±0.5 kcal/mol)

**NC(=O)CN=CC[N+](=O)[O-]**

bond: radicals formed; bond dissociation enthalpy (kcal/mol)
C-N: [NH2] (amino radical) + O=[C]CN=CC[N+](=O)[O-]; 101.7
C-C: N[C]=O + [CH2]N=CC[N+](=O)[O-]; 75.7
C-N: [CH2]C(N)=O + [N]=CC[N+](=O)[O-]; 74.7
C-C: [CH]=NCC(N)=O + [CH2][N+](=O)[O-]; 88.5
N-H: [NH]C(=O)CN=CC[N+](=O)[O-] + [H] (hydrogen atom); 115.3
C-H: NC(=O)[CH]N=CC[N+](=O)[O-] + [H] (hydrogen atom); 83.9
C-H: NC(=O)CN=[C]C[N+](=O)[O-] + [H] (hydrogen atom); 100.1
C-H: NC(=O)CN=C[CH][N+](=O)[O-] + [H] (hydrogen atom); 88.3
C-N: [CH2]C=NCC(N)=O + O=[N+][O-]; 46.4

**OB(O)c1c[nH]cn1**

B-O: [OH] (hydroxyl radical) + O[B]c1c[nH]cn1; 150.9
C-B: O[B]O + [c]1c[nH]cn1; 128.0
O-H: [O]B(O)c1c[nH]cn1 + [H] (hydrogen atom); 119.8
C-H: OB(O)c1[c][nH]cn1 + [H] (hydrogen atom); 122.3
N-H: OB(O)C1=C[N]C=N1 + [H] (hydrogen atom); 104.7
C-H: OB(O)c1c[nH][c]n1 + [H] (hydrogen atom); 116.7

**CC(C)C1CCCCC1C(=O)O**

C-C: [CH3] (methyl radical) + C[CH]C1CCCCC1C(=O)O; 86.9
C-C: C[CH]C (isopropyl radical) + O=C(O)C1[CH]CCCC1; 86.1
C-C: CC(C)C1[CH]CCCC1 + O=[C]O; 91.6
C-O: CC(C)C1CCCCC1[C]=O + [OH] (hydroxyl radical); 108.9
C-H: [CH2]C(C)C1CCCCC1C(=O)O + [H] (hydrogen atom); 101.2
C-H: C[C](C)C1CCCCC1C(=O)O + [H] (hydrogen atom); 95.9
C-H: CC(C)[C]1CCCCC1C(=O)O + [H] (hydrogen atom); 98.4
C-H: CC(C)C1[CH]CCCC1C(=O)O + [H] (hydrogen atom); 98.6
C-H: CC(C)C1C[CH]CCC1C(=O)O + [H] (hydrogen atom); 99.3
C-H: CC(C)C1CC[CH]CC1C(=O)O + [H] (hydrogen atom); 99.1
C-H: CC(C)C1CCC[CH]C1C(=O)O + [H] (hydrogen atom); 100.0
C-H: CC(C)C1CCCC[C]1C(=O)O + [H] (hydrogen atom); 90.9
O-H: CC(C)C1CCCCC1C([O])=O + [H] (hydrogen atom); 108.9

**C=CCOC(=O)C[Si](C)(C)C**

C-C: [CH]=C (vinyl radical) + [CH2]OC(=O)C[Si](C)(C)C; 99.5
C-O: [CH2]C=C (allyl radical) + C[Si](C)(C)CC([O])=O; 73.0
C-O: C=CC[O] + C[Si](C)(C)C[C]=O; 100.0
C-C: C=CCO[C]=O + [CH2][Si](C)(C)C; 94.8
C-Si: [CH2]C(=O)OCC=C + C[Si](C)C; 90.8
C-Si: C=CCOC(=O)C[Si](C)C + [CH3] (methyl radical); 93.0
C-H: [CH]=CCOC(=O)C[Si](C)(C)C + [H] (hydrogen atom); 111.2
C-H: C=[C]COC(=O)C[Si](C)(C)C + [H] (hydrogen atom); 109.4
C-H: C=C[CH]OC(=O)C[Si](C)(C)C + [H] (hydrogen atom); 83.0
C-H: C=CCOC(=O)[CH][Si](C)(C)C + [H] (hydrogen atom); 97.1
C-H: [CH2][Si](C)(C)CC(=O)OCC=C + [H] (hydrogen atom); 101.4

**C=CCC(N)CS(C)(=O)=O**

C-C: [CH]=C (vinyl radical) + [CH2]C(N)CS(C)(=O)=O; 102.4
C-C: [CH2]C=C (allyl radical) + CS(=O)(=O)C[CH]N; 65.3
C-N: C=CC[CH]CS(C)(=O)=O + [NH2] (amino radical); 86.1
C-C: C=CC[CH]N + [CH2]S(C)(=O)=O; 86.6
C-S: [CH2]C(N)CC=C + C[S](=O)=O; 74.2
C-S: C=CCC(N)C[S](=O)=O + [CH3] (methyl radical); 72.1
C-H: [CH]=CCC(N)CS(C)(=O)=O + [H] (hydrogen atom); 111.2
C-H: C=[C]CC(N)CS(C)(=O)=O + [H] (hydrogen atom); 108.2
C-H: C=C[CH]C(N)CS(C)(=O)=O + [H] (hydrogen atom); 86.6
C-H: C=CC[C](N)CS(C)(=O)=O + [H] (hydrogen atom); 88.8
N-H: C=CCC([NH])CS(C)(=O)=O + [H] (hydrogen atom); 101.8
C-H: C=CCC(N)[CH]S(C)(=O)=O + [H] (hydrogen atom); 101.1
C-H: [CH2]S(=O)(=O)CC(N)CC=C + [H] (hydrogen atom); 104.8

**C=C(C)CC#Cc1ccc(N)cc1**

C-C: C=[C]CC#Cc1ccc(N)cc1 + [CH3] (methyl radical); 100.6
C-C: C=[C]C + [CH2]C#Cc1ccc(N)cc1; 84.0
C-C: [CH2]C(=C)C + [C]#Cc1ccc(N)cc1; 104.7
C-C: [C]#CCC(=C)C + Nc1cc[c]cc1; 141.2
C-N: C=C(C)CC#Cc1cc[c]cc1 + [NH2] (amino radical); 104.6
C-H: [CH]=C(C)CC#Cc1ccc(N)cc1 + [H] (hydrogen atom); 112.4
C-H: [CH2]C(=C)CC#Cc1ccc(N)cc1 + [H] (hydrogen atom); 89.2
C-H: C=C(C)[CH]C#Cc1ccc(N)cc1 + [H] (hydrogen atom); 77.8
C-H: C=C(C)CC#Cc1[c]cc(N)cc1 + [H] (hydrogen atom); 113.6
C-H: C=C(C)CC#Cc1c[c]c(N)cc1 + [H] (hydrogen atom); 113.2
N-H: C=C(C)CC#Cc1ccc([NH])cc1 + [H] (hydrogen atom); 89.6